# Calculated acidities of C#Cc1nc(C=O)co1 (gas phase, 298.15 K, from a machine-learned potential, ±2 kJ/mol)

{"ion_formed": "[C-]#Cc1nc(C=O)co1", "atom": "C", "deprotonation_enthalpy_kj_per_mol": 1485.3}